# Computed tautomeric equilibria (isolated molecules, 298.15 K, ±0.02 eV)

tautomer A: tautomer B, ΔH (A to B) (eV), ΔG (A to B) (eV)
CC(C=C(O)O)CC(=O)O: CC(CC(=O)O)CC(=O)O, -0.890, -0.928
CC(C=C(O)O)C=C(O)O: CC(CC(=O)O)CC(=O)O, -2.039, -2.075
CC(C=C(O)O)CC(F)(F)F: CC(CC(=O)O)CC(F)(F)F, -1.116, -1.081